**Geometry, calculated (gas phase, Å, at the energy minimum)**

C#CC/C=C\c1cccc(C)c1, C12H12

Rotational constants (GHz): 1.454, 0.646, 0.470

24
C#CC/C=C\c1cccc(C)c1 C12H12
C -1.8166 -2.0492 -1.5493
C 0.2875 2.3602 0.4400
H 3.1645 1.1392 1.7476
H -2.3842 -4.0776 -0.7111
H -2.3606 1.9999 -0.0855
C -1.7169 1.2009 -0.4358
H 2.0175 -1.5800 2.5130
H 3.2396 -1.3474 1.2695
C -0.3738 1.1603 0.1655
C 1.5575 2.3493 1.0005
H 1.7401 -2.1985 0.8884
H -3.2312 0.5280 -1.6952
C -2.2081 0.3813 -1.3728
C 0.2534 -0.0435 0.5017
C 2.1666 -1.3716 1.4528
C 2.1748 1.1427 1.3094
C 1.5245 -0.0675 1.0711
H -1.6821 -0.6956 -3.1310
C -2.1183 -3.1266 -1.1004
H 2.0673 3.2819 1.1985
H -0.1932 3.2992 0.1997
H -0.3826 -0.5803 -1.9550
H -0.2686 -0.9787 0.3421
C -1.4571 -0.7262 -2.0636

C#CC/C=C/c1cccc(NC(C)=O)c1, C13H13NO

Rotational constants (GHz): 1.057, 0.284, 0.225

28
C#CC/C=C/c1cccc(NC(C)=O)c1 C13H13NO
H 3.6717 2.3217 1.1223
H 2.8646 3.5099 0.1355
C -3.8587 -0.8805 2.8671
C 3.1857 2.4655 0.1540
C 4.1685 2.2548 -0.9048
H -4.6093 -0.1103 2.6960
O -1.8485 0.3343 2.4517
C -0.3733 -0.2849 0.0646
H -3.6054 -0.8735 3.9228
C -0.6816 -1.8396 -2.2263
C 1.7617 0.6510 -0.8601
C -1.4791 -1.1153 -0.0716
C -2.6211 -0.5261 2.0769
C 0.5849 -0.2225 -0.9543
H 1.1684 -0.9646 -2.8800
H 5.6967 1.9367 -2.5478
C 0.4259 -1.0093 -2.0949
C 1.9738 1.5782 0.0771
N -2.4752 -1.2356 0.9149
H -2.4976 -2.5396 -1.3261
C -1.6340 -1.8944 -1.2234
H -0.8038 -2.4449 -3.1132
H 1.2433 1.7456 0.8598
H -4.2796 -1.8471 2.5980
H -3.1922 -1.9104 0.7181
C 4.9763 2.0804 -1.7819
H -0.2688 0.2966 0.9634
H 2.5065 0.5240 -1.6379

C#CC/C=C/c1cccc(S(C)(=O)=O)c1, C12H12O2S

Rotational constants (GHz): 1.193, 0.242, 0.212

27
C#CC/C=C/c1cccc(S(C)(=O)=O)c1 C12H12O2S
H -0.0470 -1.9857 -1.4560
C -0.4284 1.9277 -0.3853
C -0.1739 0.5672 -0.4674
C 0.2684 -4.5424 0.8422
H -0.1441 -2.1935 1.5894
H 1.7612 4.1262 -2.4150
H -1.1100 3.5792 0.8042
O -0.1450 2.0943 -2.9622
H 2.1938 2.6252 -1.5446
H -0.9934 -0.2686 2.7015
S -0.1290 2.9370 -1.8025
H 0.3362 -5.4811 2.9040
C 1.5337 3.4876 -1.5641
C -1.0913 1.7161 1.8991
H 1.5905 4.0512 -0.6373
H -1.4529 2.1490 2.8206
C -0.0043 -2.4421 -0.4738
C -0.1606 -1.6993 0.6245
O -0.9819 4.0858 -1.7200
C -0.8950 2.5207 0.7853
C 0.2214 -3.9292 -0.4818
C -0.3860 -0.2489 0.6481
C 0.3032 -5.0349 1.9414
H 1.1545 -4.1450 -1.0078
C -0.8330 0.3512 1.8290
H -0.5674 -4.4068 -1.0682
H 0.1803 0.1593 -1.4036

C#Cc1cccc(/C=C/CBr)c1, C11H9Br

Rotational constants (GHz): 2.154, 0.198, 0.187

21
C#Cc1cccc(/C=C/CBr)c1 C11H9Br
H 1.6655 1.5481 -0.1880
C 0.4610 1.0432 3.7813
H -0.9806 -0.1981 1.9205
H -1.4975 -1.3430 -0.0721
H 1.3226 0.7740 4.3832
H 0.4443 -0.4421 -3.7743
H -2.8160 -3.4246 -3.7177
C 0.7179 0.9391 2.3277
C -0.6187 -0.9972 -1.9956
C 0.0750 0.1143 0.0536
H 1.6114 1.4277 1.9598
C -0.7476 -0.7881 -0.6198
Br 0.0878 2.9064 4.2768
C 1.1625 0.6243 -2.0469
C -0.1014 0.2799 1.4998
C -2.1864 -2.7275 -3.2233
C 1.0310 0.8256 -0.6811
C 0.3458 -0.2842 -2.7103
H -0.4089 0.4741 4.0907
C -1.4698 -1.9346 -2.6621
H 1.9023 1.1829 -2.6023

C#Cc1cccc(/C=C/CC(=O)OC)c1, C13H12O2

Rotational constants (GHz): 1.959, 0.190, 0.178

27
C#Cc1cccc(/C=C/CC(=O)OC)c1 C13H12O2
C -0.2455 -0.5833 2.5288
C 1.6910 -2.4279 1.8049
H -0.0522 2.1744 -5.6659
O -0.9066 2.4457 -3.7927
C -0.3720 1.3727 -3.1893
O 0.6672 0.8674 -3.5265
H 1.4037 -1.7306 -0.1952
C -0.3484 -1.1101 6.0395
H -0.6304 -1.0019 7.0570
C 1.0923 -1.6369 0.8355
C 0.1054 -0.7077 1.1853
H 1.7924 -2.9212 3.8988
C -1.2643 0.8796 -2.0762
C -0.5702 0.1430 0.1973
H -1.7071 1.7333 -1.5663
H -2.0853 0.3462 -2.5656
C 0.3536 -1.3776 3.5105
H -1.1509 0.9632 0.6080
H 2.4531 -3.1394 1.5201
H 0.0143 -0.8342 -1.5752
H -0.9984 0.1360 2.8227
C -0.5432 -0.0213 -1.1284
C 1.3266 -2.3084 3.1411
C -0.1455 2.9406 -4.9009
C -0.0275 -1.2333 4.8823
H -0.6988 3.7932 -5.2763
H 0.8468 3.2385 -4.5735

C#Cc1cccc(/C=C/CC(C)(C)C)c1, C15H18

Rotational constants (GHz): 1.163, 0.249, 0.217

33
C#Cc1cccc(/C=C/CC(C)(C)C)c1 C15H18
H 2.1589 1.5092 -1.4007
H 1.2411 -2.4933 2.5067
H -0.7253 1.9665 1.0093
H 1.5393 -0.4153 1.4509
H -0.8279 3.7244 -1.5691
C 0.4653 -2.7809 1.8092
H -1.1520 -1.6602 -0.9483
H -0.6267 3.7304 0.9748
H 0.0696 -4.6453 2.7919
C -0.0434 2.8108 0.9105
C -3.4351 -4.2123 -1.6649
C -2.5631 -3.8935 -0.8934
C -0.2676 2.7885 -1.5749
H -4.2029 -4.4923 -2.3423
H 0.2540 2.7144 -2.5309
C 0.7190 2.7553 -0.4100
H 2.3035 1.5094 0.3530
C -1.5294 -3.5207 0.0242
C 0.8791 -0.6555 0.6226
H 0.6452 2.7878 1.7572
H -0.9874 1.9721 -1.5138
C 1.6505 3.9605 -0.5078
C -1.1883 -4.3727 1.0819
H -1.7080 -5.3127 1.1957
C 0.1470 -1.9213 0.7542
H 1.0822 4.8907 -0.4693
H 2.2116 3.9452 -1.4435
C 0.8175 0.1979 -0.4058
H 2.3656 3.9669 0.3162
H 0.1812 -0.0336 -1.2531
C -0.1935 -3.9948 1.9700
C 1.5840 1.4798 -0.4696
C -0.8639 -2.3055 -0.1308